Conformers (calculated, gas phase, atoms numbered as in the SMILES, hydrogens last, from a machine-learned potential, ±0.004 eV)

**COc1ncc(OCC(=O)Nc2ccnnc2C(F)F)n1C(N)=O**

conformer,shape,energy above the lowest (eV)
1,C1-O2-C3-N4 0°; C5-C6-O7-C8 -105°; C6-O7-C8-C9 100°; O7-C8-C9-O10 -170°; C8-C9-N11-C12 179°,0.000
2,C1-O2-C3-N4 -2°; C5-C6-O7-C8 9°; C6-O7-C8-C9 73°; O7-C8-C9-O10 -161°; C8-C9-N11-C12 -174°,0.019
3,C1-O2-C3-N4 1°; C5-C6-O7-C8 -2°; C6-O7-C8-C9 -178°; O7-C8-C9-O10 -178°; C8-C9-N11-C12 180°,0.028
4,C1-O2-C3-N4 0°; C5-C6-O7-C8 -1°; C6-O7-C8-C9 -176°; O7-C8-C9-O10 -170°; C8-C9-N11-C12 -179°,0.104
5,C1-O2-C3-N4 -1°; C5-C6-O7-C8 3°; C6-O7-C8-C9 75°; O7-C8-C9-O10 -163°; C8-C9-N11-C12 -175°,0.127

**COc1ncc(OCn2cncn2)nn1**

conformer,shape,energy above the lowest (eV)
1,C1-O2-C3-N4 180°; C5-C6-O7-C8 -175°; C6-O7-C8-N9 77°; O7-C8-N9-C10 -97°,0.000
2,C1-O2-C3-N4 0°; C5-C6-O7-C8 176°; C6-O7-C8-N9 -78°; O7-C8-N9-C10 96°,0.073
3,C1-O2-C3-N4 -1°; C5-C6-O7-C8 173°; C6-O7-C8-N9 -76°; O7-C8-N9-C10 97°,0.074
4,C1-O2-C3-N4 -179°; C5-C6-O7-C8 -177°; C6-O7-C8-N9 178°; O7-C8-N9-C10 89°,0.082